Calculated forces (hartree/bohr, ±0.00018) and positions (bohr), distorted molecules. Atoms in the order of the SMILES, hydrogens last

C#CC/C(=C/C#N)C1CC1:

Energy above the relaxed shape: 0.0385 hartree

Forces:
C1 -0.0008 0.0007 -0.0011
C2 0.0008 -0.0008 0.0011
C3 0.0005 0.0004 -0.0002
C4 0.0000 0.0005 -0.0008
C5 0.0004 0.0001 0.0006
C6 -0.0001 0.0006 -0.0004
N7 0.0002 -0.0003 -0.0010
C8 -0.0027 -0.0025 -0.0030
C9 -0.0541 -0.0437 -0.0419
C10 -0.0024 -0.0027 -0.0009
H11 0.0001 0.0000 0.0001
H12 -0.0003 0.0000 0.0003
H13 -0.0003 -0.0002 0.0000
H14 -0.0001 0.0000 0.0000
H15 0.0010 -0.0004 -0.0005
H16 -0.0026 -0.0036 -0.0026
H17 0.0599 0.0519 0.0500
H18 0.0005 0.0005 0.0001
H19 0.0001 -0.0006 0.0002

Positions:
C1 -3.541 5.282 -3.314
C2 -2.292 4.261 -1.710
C3 -0.783 2.991 0.215
C4 0.213 0.416 -0.507
C5 -0.288 -0.602 -2.772
C6 0.707 -2.972 -3.596
N7 1.482 -4.877 -4.345
C8 1.804 -0.783 1.466
C9 1.704 -3.555 2.039
C10 0.580 -1.705 3.874
H11 -4.644 6.197 -4.719
H12 -1.889 2.794 1.945
H13 0.831 4.181 0.717
H14 -1.463 0.397 -4.112
H15 3.619 0.130 1.719
H16 3.456 -4.473 2.535
H17 0.029 -5.052 0.639
H18 -1.459 -1.626 3.971
H19 1.546 -1.350 5.634

COC/C(C)=C/C(N)=O:

Energy above the relaxed shape: 0.0053 hartree

Forces:
C1 -0.0358 -0.0537 0.0123
O2 -0.0019 -0.0008 -0.0012
C3 0.0004 -0.0006 -0.0001
C4 -0.0002 0.0005 0.0002
C5 0.0001 0.0001 -0.0007
C6 0.0004 -0.0003 0.0000
C7 -0.0006 0.0001 0.0002
N8 -0.0002 0.0004 0.0000
O9 0.0005 -0.0003 -0.0002
H10 -0.0008 -0.0012 0.0005
H11 0.0389 0.0571 -0.0118
H12 -0.0005 -0.0014 0.0003
H13 0.0001 0.0001 0.0001
H14 -0.0003 0.0002 0.0000
H15 0.0000 0.0000 0.0001
H16 -0.0003 -0.0001 0.0004
H17 0.0001 0.0000 0.0002
H18 -0.0002 0.0001 -0.0001
H19 0.0002 -0.0002 0.0001
H20 -0.0001 -0.0001 -0.0001

Positions:
C1 4.950 -0.894 3.504
O2 2.941 -1.043 1.761
C3 1.336 1.058 1.961
C4 -0.829 0.930 0.138
C5 -2.666 3.064 0.428
C6 -0.991 -0.975 -1.517
C7 -3.041 -1.314 -3.395
N8 -2.565 -3.191 -5.105
O9 -5.015 -0.124 -3.446
H10 6.104 -2.571 3.252
H11 6.013 0.653 3.194
H12 4.245 -0.838 5.447
H13 0.567 1.196 3.887
H14 2.397 2.810 1.617
H15 -1.656 4.813 0.841
H16 -3.921 2.688 2.020
H17 -3.830 3.296 -1.240
H18 0.489 -2.385 -1.493
H19 -0.834 -3.933 -5.277
H20 -3.784 -3.375 -6.546

O=C(/C=C\C1CCC1)Cc1ccc([N+](=O)[O-])cc1:

Energy above the relaxed shape: 0.1216 hartree

Forces:
O1 -0.0345 -0.0636 0.0306
C2 0.0503 0.1075 -0.0428
C3 -0.1460 -0.2657 -0.0940
C4 0.0894 0.2013 0.0448
C5 0.0391 0.0384 0.0422
C6 0.0178 -0.0118 -0.0291
C7 -0.0449 0.0037 0.0350
C8 -0.0421 -0.0319 -0.0525
C9 0.0067 0.0032 0.0523
C10 -0.0374 -0.0491 0.0697
C11 0.0345 0.0110 -0.0551
C12 -0.0702 -0.0440 0.0991
C13 0.0354 0.0317 -0.0756
N14 0.0285 0.1097 -0.0502
O15 -0.0066 -0.0129 0.0011
O16 -0.0221 -0.0922 0.0613
C17 -0.0150 -0.0033 0.0207
C18 0.0806 0.0025 -0.0836
H19 0.0108 0.0342 -0.0129
H20 0.0162 -0.0110 0.0580
H21 -0.0130 -0.0015 -0.0152
H22 0.0021 -0.0001 0.0067
H23 0.0016 -0.0056 -0.0058
H24 -0.0041 0.0056 -0.0134
H25 0.0311 0.0128 0.0162
H26 0.0187 -0.0071 0.0132
H27 0.0037 0.0028 0.0172
H28 -0.0202 0.0200 -0.0590
H29 0.0046 0.0015 0.0062
H30 -0.0179 -0.0001 0.0194
H31 0.0140 0.0275 -0.0263
H32 -0.0054 0.0109 0.0014
H33 -0.0057 -0.0243 0.0202

Positions:
O1 -1.475 2.897 -2.342
C2 -2.271 1.160 -0.816
C3 -1.278 1.396 1.777
C4 -0.234 2.906 3.071
C5 0.405 5.435 1.966
C6 1.037 7.735 3.914
C7 3.275 8.480 1.953
C8 3.213 5.881 0.977
C9 -3.956 -0.926 -1.692
C10 -2.418 -3.208 -1.887
C11 -2.878 -5.259 -0.164
C12 -1.436 -7.439 -0.504
C13 0.471 -7.750 -2.080
N14 1.835 -10.203 -2.403
O15 3.553 -10.147 -3.979
O16 1.330 -11.772 -0.996
C17 0.979 -5.731 -3.774
C18 -0.548 -3.496 -3.516
H19 -1.804 -0.545 2.764
H20 0.097 2.651 4.930
H21 -0.904 6.143 0.629
H22 1.878 6.914 5.587
H23 -0.373 9.152 4.456
H24 2.568 9.888 0.693
H25 4.958 9.113 2.737
H26 4.384 4.503 1.829
H27 3.315 5.606 -1.120
H28 -4.697 -0.443 -3.381
H29 -5.570 -1.244 -0.450
H30 -4.413 -5.216 1.076
H31 -1.998 -9.092 0.826
H32 2.459 -6.060 -5.163
H33 -0.122 -1.883 -4.886

O=C(O)CC(O)(O)CF:

Energy above the relaxed shape: 0.1637 hartree

Forces:
O1 0.0359 -0.0249 -0.0290
C2 0.0944 0.0335 -0.1756
O3 -0.2148 0.0476 0.1571
C4 -0.0528 0.0820 0.2079
C5 0.0843 -0.1100 -0.0911
O6 0.0153 0.0357 0.0352
O7 0.0963 -0.1560 0.0525
C8 -0.0601 0.0354 0.1393
F9 -0.0269 -0.0187 -0.0529
H10 0.0511 -0.0255 0.0224
H11 0.0248 0.0157 -0.0446
H12 -0.0168 -0.0452 -0.0368
H13 0.0071 -0.0121 -0.0315
H14 -0.0879 0.1339 -0.0534
H15 0.0434 -0.0242 -0.0519
H16 0.0069 0.0329 -0.0476

Positions:
O1 -2.084 3.655 -1.665
C2 -2.245 2.426 0.338
O3 -3.949 3.122 1.567
C4 -0.430 0.615 1.196
C5 0.597 -0.813 -0.602
O6 -1.342 -2.615 -1.568
O7 1.733 0.549 -2.502
C8 2.805 -2.656 0.456
F9 4.561 -1.267 2.305
H10 -5.270 4.185 0.578
H11 -1.419 -0.478 2.931
H12 0.895 2.079 2.433
H13 -0.603 -3.090 -3.096
H14 1.122 1.856 -3.206
H15 3.719 -3.681 -0.847
H16 2.017 -4.088 2.051

C=C(C)CSCC=O:

Energy above the relaxed shape: 0.0120 hartree

Forces:
C1 0.0207 0.0460 0.0157
C2 -0.0032 -0.0278 0.0456
C3 -0.0068 0.0432 -0.0175
C4 0.0121 0.0233 -0.0251
S5 0.0102 -0.0064 0.0038
C6 -0.0186 0.0080 0.0161
C7 -0.0057 0.0389 -0.0187
O8 0.0025 -0.0193 -0.0100
H9 -0.0008 -0.0187 0.0163
H10 -0.0158 -0.0116 -0.0368
H11 0.0103 -0.0209 -0.0114
H12 -0.0057 -0.0026 -0.0043
H13 -0.0054 -0.0224 0.0149
H14 0.0030 0.0022 0.0044
H15 -0.0069 -0.0039 -0.0040
H16 0.0045 -0.0082 -0.0021
H17 0.0020 0.0026 -0.0004
H18 0.0037 -0.0224 0.0133

Positions:
C1 0.591 -3.495 0.516
C2 1.669 -1.236 1.030
C3 2.650 -0.651 3.701
C4 1.890 0.771 -0.818
S5 -0.232 3.486 -0.358
C6 -3.140 1.880 -0.946
C7 -3.265 1.316 -3.674
O8 -2.896 -0.723 -4.563
H9 0.352 -4.865 1.921
H10 -0.114 -3.765 -1.278
H11 1.712 1.131 4.465
H12 4.692 -0.253 3.749
H13 2.258 -2.101 4.996
H14 1.574 0.072 -2.745
H15 3.778 1.656 -0.695
H16 -4.607 3.278 -0.432
H17 -3.343 0.169 0.191
H18 -3.589 3.086 -4.927

CC(=O)Nc1cc(F)n[nH]1:

Energy above the relaxed shape: 0.0079 hartree

Forces:
C1 -0.0051 0.0474 -0.0140
C2 -0.0217 -0.0038 -0.0152
O3 0.0037 0.0015 -0.0003
N4 -0.0164 -0.0135 0.0046
C5 0.0461 0.0393 -0.0216
C6 0.0005 0.0036 0.0098
C7 0.0033 -0.0166 0.0027
F8 -0.0018 0.0045 0.0016
N9 -0.0142 0.0033 -0.0191
N10 -0.0147 -0.0120 0.0087
H11 0.0014 -0.0010 -0.0002
H12 0.0260 -0.0271 0.0110
H13 -0.0081 -0.0152 0.0118
H14 0.0044 0.0051 -0.0037
H15 -0.0036 -0.0060 0.0055
H16 0.0002 -0.0095 0.0184

Positions:
C1 4.038 0.875 3.628
C2 1.704 -0.166 2.512
O3 0.362 -1.692 3.608
N4 1.072 0.707 0.145
C5 -1.104 -0.064 -1.211
C6 -1.805 0.730 -3.640
C7 -4.045 -0.630 -3.972
F8 -5.436 -0.726 -6.044
N9 -4.594 -2.158 -2.063
N10 -2.730 -1.729 -0.424
H11 3.493 1.949 5.300
H12 5.137 -0.641 4.196
H13 5.086 2.187 2.334
H14 2.199 1.938 -0.719
H15 -0.898 2.093 -4.877
H16 -2.657 -2.585 1.227